Calculated positions (bohr) and forces (hartree/bohr, ±0.00018), distorted molecules. Atoms in the order of the SMILES, hydrogens last

**CC(=O)[C@H]1CC[C@H](CCl)C1**

Energy above the relaxed shape: 0.1710 hartree

Positions:
C1 3.758 3.497 -2.817
C2 2.433 2.977 -0.726
O3 3.238 2.689 1.420
C4 -0.256 1.598 -1.383
C5 -0.013 -1.381 -2.401
C6 0.559 -2.779 0.539
C7 -1.111 -1.479 2.264
C8 -3.174 -2.756 3.376
Cl9 -5.710 -3.803 1.326
C10 -1.835 1.231 1.352
H11 3.771 2.295 -4.644
H12 2.778 5.203 -3.597
H13 5.694 4.028 -2.438
H14 -1.153 2.493 -2.822
H15 -1.660 -1.910 -3.058
H16 1.488 -1.468 -3.403
H17 -0.379 -4.566 -0.052
H18 2.315 -2.936 0.844
H19 0.301 -0.970 4.048
H20 -4.200 -1.432 4.859
H21 -2.488 -4.492 4.266
H22 -1.327 2.905 2.452
H23 -4.005 1.223 0.682

Forces:
C1 0.0665 0.0619 -0.1339
C2 -0.0946 -0.1268 0.0800
O3 0.0008 0.0234 -0.0066
C4 0.0213 -0.0478 0.0770
C5 0.0196 0.0807 0.1868
C6 -0.1611 -0.0168 -0.1375
C7 0.0712 0.1013 0.0594
C8 -0.0615 -0.0144 0.0642
Cl9 0.0063 0.0032 -0.0049
C10 -0.0219 0.0028 -0.0899
H11 -0.0086 0.0051 0.0407
H12 0.0106 -0.0032 0.0010
H13 0.0055 0.0020 0.0008
H14 -0.0347 0.0374 -0.0364
H15 -0.0801 -0.0293 -0.0367
H16 0.0962 -0.0170 -0.0785
H17 0.0174 -0.0030 0.0169
H18 0.1309 -0.0077 0.0269
H19 -0.0374 -0.0145 -0.0334
H20 0.0226 -0.0318 -0.0293
H21 -0.0083 0.0033 0.0031
H22 -0.0068 -0.0124 0.0082
H23 0.0462 0.0038 0.0222

**OC(O)(Cc1ccncc1)c1ccncc1**

Energy above the relaxed shape: 0.1995 hartree

Positions:
O1 -1.018 -1.479 2.660
C2 -1.176 0.380 0.621
O3 -3.146 -0.538 -0.931
C4 1.043 0.198 -1.069
C5 1.969 -2.500 -1.539
C6 3.582 -3.714 -0.336
C7 4.253 -6.212 -1.197
N8 3.369 -7.455 -3.073
C9 1.513 -5.961 -4.500
C10 0.768 -3.477 -3.992
C11 -1.734 2.812 1.505
C12 -2.841 4.668 0.272
C13 -3.008 7.033 1.038
N14 -2.574 7.669 3.431
C15 -1.353 5.823 4.870
C16 -0.713 3.285 4.006
H17 -0.499 -2.962 2.166
H18 -4.806 -0.665 -0.062
H19 0.934 1.240 -2.453
H20 2.708 1.178 -0.003
H21 4.330 -3.094 1.500
H22 5.644 -7.492 -0.383
H23 1.004 -6.958 -5.871
H24 -0.308 -2.362 -4.934
H25 -3.433 4.245 -1.885
H26 -4.180 8.336 -0.024
H27 -0.959 6.296 6.667
H28 -0.245 2.118 5.486

Forces:
O1 -0.0358 0.1456 0.0460
C2 -0.0350 -0.1150 -0.0227
O3 -0.0361 -0.0041 -0.0130
C4 0.0973 -0.0861 0.1811
C5 -0.1434 0.0990 -0.1471
C6 0.0994 -0.0921 0.0871
C7 0.0276 -0.0177 0.0250
N8 -0.0619 0.0487 -0.0474
C9 0.0566 0.0759 0.1175
C10 0.1255 -0.1127 0.1166
C11 0.0580 -0.0035 0.1201
C12 -0.0194 -0.0361 -0.1408
C13 -0.0402 0.0535 0.0423
N14 0.0384 -0.0219 0.0279
C15 -0.0192 -0.0272 -0.0917
C16 -0.0656 0.1059 -0.0325
H17 0.0381 -0.1038 -0.0493
H18 0.0312 0.0057 -0.0051
H19 -0.0231 0.0971 -0.1553
H20 -0.0265 -0.0155 -0.0096
H21 0.0013 0.0004 -0.0125
H22 0.0056 0.0195 0.0215
H23 -0.0530 -0.0753 -0.1220
H24 -0.0727 0.0638 -0.0632
H25 0.0104 0.0080 0.0540
H26 0.0101 0.0059 -0.0035
H27 0.0117 0.0194 0.0608
H28 0.0205 -0.0376 0.0155

**O=CNC(=S)NCCO**

Energy above the relaxed shape: 0.2415 hartree

Positions:
O1 1.148 -4.215 -2.206
C2 -1.134 -4.929 -0.777
N3 -2.555 -3.537 0.104
C4 -2.208 -0.494 -0.004
S5 -4.322 1.124 1.896
N6 -0.137 0.319 -0.837
C7 0.241 2.880 -1.102
C8 2.036 3.679 1.542
O9 4.444 2.201 1.682
H10 -1.699 -6.944 -0.740
H11 -3.671 -4.338 1.155
H12 0.564 -1.103 -1.741
H13 1.543 2.918 -2.634
H14 -1.229 3.850 -0.237
H15 2.185 5.553 1.346
H16 1.166 3.149 3.132
H17 3.819 0.759 1.474

Forces:
O1 -0.1127 -0.0332 0.0693
C2 0.2802 -0.1551 -0.1993
N3 -0.0725 0.2634 0.0342
C4 -0.1067 -0.0412 0.1089
S5 0.0175 -0.0229 -0.0297
N6 -0.0262 -0.0105 -0.0036
C7 0.0944 0.0005 0.0759
C8 0.0415 -0.0827 -0.0819
O9 0.0347 0.2023 0.0089
H10 0.0164 0.0058 0.0024
H11 -0.0929 -0.0209 0.0716
H12 0.0595 -0.0444 -0.0434
H13 -0.0040 0.0354 -0.0200
H14 -0.0431 0.0293 -0.0254
H15 0.0235 0.0693 -0.0026
H16 -0.0493 -0.0142 0.0564
H17 -0.0601 -0.1810 -0.0216

**C=CC/C=C/C(=C)C#N**

Energy above the relaxed shape: 0.2595 hartree

Positions:
C1 -2.828 -5.184 0.393
C2 -1.626 -3.463 1.784
C3 -2.574 -0.838 2.229
C4 -0.950 1.203 1.113
C5 0.967 0.804 -0.487
C6 2.515 2.813 -1.578
C7 4.422 2.381 -3.196
C8 2.092 4.762 -1.052
N9 1.426 7.415 -0.263
H10 -2.069 -7.060 0.130
H11 -4.608 -4.753 -0.512
H12 0.164 -3.948 2.658
H13 -4.491 -0.652 1.479
H14 -2.727 -0.494 4.262
H15 -1.409 3.126 1.651
H16 1.451 -1.096 -1.069
H17 5.525 3.909 -3.973
H18 4.877 0.470 -3.748

Forces:
C1 0.0009 0.0006 0.0007
C2 -0.0006 -0.0007 -0.0007
C3 0.0004 -0.0007 -0.0001
C4 0.0027 0.0002 -0.0024
C5 -0.0104 -0.0275 0.0061
C6 0.0960 -0.5103 -0.1257
C7 0.0350 -0.0271 -0.0314
C8 -0.1756 0.7733 0.2152
N9 0.0511 -0.2074 -0.0609
H10 0.0001 -0.0002 0.0001
H11 -0.0005 0.0001 -0.0002
H12 0.0000 0.0000 0.0001
H13 0.0003 0.0002 -0.0001
H14 0.0002 0.0003 -0.0003
H15 0.0003 0.0008 -0.0001
H16 -0.0002 -0.0012 0.0000
H17 -0.0011 0.0007 0.0010
H18 0.0015 -0.0009 -0.0014

**C[Si](C)(C)CN(C=O)CC1CC1**

Energy above the relaxed shape: 0.2737 hartree

Positions:
C1 -2.750 -0.076 -2.966
Si2 -1.795 -2.531 -1.225
C3 -1.902 -5.855 -2.483
C4 -3.691 -2.607 1.986
C5 1.805 -2.327 -0.545
N6 2.954 0.458 -0.817
C7 3.696 0.869 -3.359
O8 2.916 -0.232 -4.900
C9 3.492 2.046 1.290
C10 1.019 2.607 2.870
C11 -0.272 4.745 1.916
C12 1.036 5.162 4.049
H13 -4.665 -0.361 -3.366
H14 -2.395 1.519 -2.263
H15 -1.819 -0.092 -4.883
H16 -0.810 -5.941 -4.577
H17 -3.906 -6.009 -2.847
H18 -1.214 -7.437 -1.242
H19 -3.377 -0.980 2.954
H20 -2.398 -3.729 3.372
H21 -5.246 -3.159 1.282
H22 2.316 -2.807 1.983
H23 2.940 -3.424 -1.601
H24 4.211 3.018 -3.291
H25 4.330 3.847 0.689
H26 4.980 1.038 2.740
H27 0.457 0.904 4.037
H28 -0.127 5.447 0.084
H29 -2.612 4.384 2.126
H30 2.539 6.553 3.907
H31 0.175 5.219 6.094

Forces:
C1 -0.0214 -0.0630 -0.1410
Si2 0.0708 -0.0861 0.0985
C3 0.0241 0.0037 -0.0506
C4 0.1826 -0.0138 0.0143
C5 -0.0159 0.0856 0.1242
N6 -0.0028 -0.0580 -0.0220
C7 0.0453 0.2095 0.2629
O8 -0.0771 -0.1638 -0.2360
C9 0.0145 -0.0305 0.0557
C10 0.0932 -0.0530 -0.0019
C11 -0.2121 -0.0340 -0.0631
C12 0.0468 0.0402 0.1414
H13 -0.0353 0.0054 -0.0048
H14 0.0233 0.1317 0.0625
H15 -0.0066 -0.0012 0.0178
H16 -0.0298 0.0004 0.0582
H17 -0.0087 -0.0170 -0.0064
H18 -0.0073 0.0209 -0.0121
H19 -0.0174 0.0635 0.0160
H20 -0.0354 -0.0083 -0.0302
H21 -0.1275 -0.0436 -0.0217
H22 -0.0163 0.0086 -0.0786
H23 0.0377 -0.0431 -0.0357
H24 0.0169 -0.0245 -0.0172
H25 -0.0021 -0.0055 -0.0027
H26 -0.0306 0.0231 -0.0343
H27 -0.0074 0.0296 -0.0208
H28 0.0206 0.0136 -0.0247
H29 0.0582 0.0179 -0.0030
H30 0.0107 -0.0123 0.0033
H31 0.0090 0.0039 -0.0479

**CN(/C=C\Cl)CCC(=O)O**

Energy above the relaxed shape: 0.1164 hartree

Positions:
C1 -1.843 -2.447 -2.821
N2 -1.445 -0.199 -1.020
C3 -3.110 1.521 -0.812
C4 -3.228 3.952 -0.127
Cl5 -0.642 5.880 0.622
C6 1.517 0.515 -1.208
C7 2.421 0.355 1.464
C8 2.701 -2.109 2.690
O9 2.657 -4.153 1.305
O10 2.872 -2.064 4.939
H11 -1.281 -1.889 -4.673
H12 -3.747 -2.985 -1.930
H13 -0.498 -3.840 -1.626
H14 -5.022 0.929 -1.640
H15 -4.900 4.917 -0.288
H16 1.421 2.629 -1.891
H17 2.779 -0.476 -2.507
H18 4.193 1.243 1.723
H19 1.455 1.694 2.689
H20 3.160 -3.868 5.375

Forces:
C1 0.0040 -0.0120 0.1353
N2 0.1353 -0.0768 -0.0469
C3 -0.0958 0.0501 -0.0279
C4 0.0414 -0.0080 0.0036
Cl5 -0.0051 0.0021 0.0052
C6 -0.0511 0.0546 0.0092
C7 0.0025 0.0315 0.0083
C8 -0.0358 -0.0695 -0.2259
O9 0.0075 0.0646 0.0589
O10 0.0236 -0.0344 0.1603
H11 -0.0105 -0.0087 -0.0168
H12 0.0152 -0.0022 -0.0478
H13 -0.0240 0.0209 -0.0497
H14 0.0231 0.0043 0.0195
H15 -0.0338 0.0213 0.0000
H16 0.0102 -0.0430 0.0163
H17 -0.0198 -0.0126 -0.0010
H18 0.0339 0.0074 -0.0083
H19 -0.0171 -0.0066 0.0007
H20 -0.0038 0.0170 0.0072